Proton affinities of OCC1COC(S)C1, computed (gas phase, 298.15 K, from a machine-learned potential, ±0.5 kcal/mol)

ion formed: atom; proton affinity (kcal/mol)
- OCC1C[OH+]C(S)C1: O; 205.8
- OCC1COC([SH2+])C1: S; 203.3